Bonds broken and formed (computed, gas phase, 298.15 K, bond dissociation enthalpies in kJ/mol, ±2 kJ/mol)

COC1CCC1Cl + hydrogen peroxide (OO) -> COC1(O)CCC1Cl + water (O); broken C-H in COC1CCC1Cl 398.0, O-O in hydrogen peroxide (OO) 209.5; formed C-O in COC1(O)CCC1Cl 419.2, H-O in water (O) 496.4; ΔH 607.5 - 915.6 = -308.1 kJ/mol

COC1CCCC1(N)N + chlorine (ClCl) -> hydrogen chloride (Cl) + COC1(Cl)CCCC1(N)N; broken H-C in COC1CCCC1(N)N 396.9, Cl-Cl in chlorine (ClCl) 242.0; formed H-Cl in hydrogen chloride (Cl) 431.1, C-Cl in COC1(Cl)CCCC1(N)N 359.5; ΔH 638.9 - 790.6 = -151.7 kJ/mol

COC1CCCCCO1 + ammonia (N) -> CON + C1CCCOCC1; broken O-C in COC1CCCCCO1 376.6, N-H in ammonia (N) 448.6; formed O-N in CON 231.3, C-H in C1CCCOCC1 390.7; ΔH 825.2 - 622.0 = 203.2 kJ/mol